# Computed conformers of C/N=C(\CC(C)=O)Cc1ccc(C(F)(F)F)cc1 (isolated molecules, atoms numbered as in the SMILES, hydrogens last, ±0.004 eV)

| conformer | shape | ΔE (eV) |
| --- | --- | --- |
| 1 | N2-C3-C4-C5 -58°; C3-C4-C5-C6 -50°; N2-C3-C8-C9 110°; C3-C8-C9-C10 102°; C11-C12-C13-F14 -38° | 0.000 |
| 2 | N2-C3-C4-C5 112°; C3-C4-C5-C6 -84°; N2-C3-C8-C9 111°; C3-C8-C9-C10 -74°; C11-C12-C13-F14 91° | 0.002 |
| 3 | N2-C3-C4-C5 125°; C3-C4-C5-C6 -73°; N2-C3-C8-C9 -88°; C3-C8-C9-C10 -116°; C11-C12-C13-F14 -32° | 0.006 |
| 4 | N2-C3-C4-C5 -136°; C3-C4-C5-C6 -157°; N2-C3-C8-C9 -130°; C3-C8-C9-C10 68°; C11-C12-C13-F14 138° | 0.020 |
| 5 | N2-C3-C4-C5 -88°; C3-C4-C5-C6 166°; N2-C3-C8-C9 -113°; C3-C8-C9-C10 -116°; C11-C12-C13-F14 35° | 0.026 |